**Deprotonation enthalpies, computed (gas phase, 298.15 K, machine-learned potential, ±0.03 eV)**

O=C(O)c1nc(S(=O)(=O)c2nnc[nH]2)n[nH]1:

{"ion_formed": "O=C(O)c1nc(S(=O)(=O)c2nnc[nH]2)n[n-]1", "atom": "N", "deprotonation_enthalpy_ev": 13.158}
{"ion_formed": "O=C([O-])c1nc(S(=O)(=O)c2nnc[nH]2)n[nH]1", "atom": "O", "deprotonation_enthalpy_ev": 13.428}
{"ion_formed": "O=C(O)c1nc(S(=O)(=O)c2nnc[n-]2)n[nH]1", "atom": "N", "deprotonation_enthalpy_ev": 13.688}

O=C(O)c1nc[nH]c1CCCC1CCCCN1:

{"ion_formed": "O=C(O)c1nc[n-]c1CCCC1CCCCN1", "atom": "N", "deprotonation_enthalpy_ev": 14.331}
{"ion_formed": "O=C([O-])c1nc[nH]c1CCCC1CCCCN1", "atom": "O", "deprotonation_enthalpy_ev": 15.005}

O=C(O)c1ncc2c(O)onc2n1:

{"ion_formed": "O=C(O)c1ncc2c([O-])onc2n1", "atom": "O", "deprotonation_enthalpy_ev": 12.721}

O=C(O)c1ncn[nH]1:

{"ion_formed": "O=C(O)c1ncn[n-]1", "atom": "N", "deprotonation_enthalpy_ev": 14.252}
{"ion_formed": "O=C([O-])c1ncn[nH]1", "atom": "O", "deprotonation_enthalpy_ev": 14.299}